# Calculated conformers (isolated molecules, atoms numbered as in the SMILES, hydrogens last, ±0.1 kcal/mol)

## Cc1cc(C(=O)O[C@@]23CO[C@H](C#CC#N)[C@@H]2CNCN3)nnn1

{"conformer": "1", "shape": "C3-C4-C5-O6 -1°; C4-C5-O7-C8 176°; C5-O7-C8-C9 64°; O7 on C8 axial; C9 on C8 equatorial; C11 on C16 axial", "energy_above_the_lowest_kcal_per_mol": 0.00}
{"conformer": "2", "shape": "C3-C4-C5-O6 170°; C4-C5-O7-C8 176°; C5-O7-C8-C9 63°; O7 on C8 axial; C9 on C8 equatorial; C11 on C16 axial", "energy_above_the_lowest_kcal_per_mol": 2.22}
{"conformer": "3", "shape": "C3-C4-C5-O6 -14°; C4-C5-O7-C8 171°; C5-O7-C8-C9 69°", "energy_above_the_lowest_kcal_per_mol": 2.22}
{"conformer": "4", "shape": "C3-C4-C5-O6 -9°; C4-C5-O7-C8 172°; C5-O7-C8-C9 68°", "energy_above_the_lowest_kcal_per_mol": 2.30}
{"conformer": "5", "shape": "C3-C4-C5-O6 -4°; C4-C5-O7-C8 176°; C5-O7-C8-C9 64°; O7 on C8 axial; C9 on C8 equatorial; C11 on C16 axial", "energy_above_the_lowest_kcal_per_mol": 3.44}

## Cc1cc(C(=O)O[C@@]23CO[C@H](C#CC#N)[C@H]2CNCN3)nnn1

{"conformer": "1", "shape": "C3-C4-C5-O6 -2°; C4-C5-O7-C8 179°; C5-O7-C8-C9 75°; O7 on C8 axial; C9 on C8 equatorial; C11 on C16 equatorial", "energy_above_the_lowest_kcal_per_mol": 0.00}
{"conformer": "2", "shape": "C3-C4-C5-O6 -5°; C4-C5-O7-C8 180°; C5-O7-C8-C9 74°; O7 on C8 axial; C9 on C8 equatorial; C11 on C16 equatorial; hydrogen bond N20-H···O6 2.30 Å", "energy_above_the_lowest_kcal_per_mol": 2.44}
{"conformer": "3", "shape": "C3-C4-C5-O6 -166°; C4-C5-O7-C8 -180°; C5-O7-C8-C9 74°; O7 on C8 axial; C9 on C8 equatorial; C11 on C16 equatorial; hydrogen bond N20-H···O6 2.27 Å", "energy_above_the_lowest_kcal_per_mol": 2.71}
{"conformer": "4", "shape": "C3-C4-C5-O6 171°; C4-C5-O7-C8 178°; C5-O7-C8-C9 74°; O7 on C8 axial; C9 on C8 equatorial; C11 on C16 equatorial; hydrogen bond N20-H···O6 2.28 Å", "energy_above_the_lowest_kcal_per_mol": 2.82}
{"conformer": "5", "shape": "C3-C4-C5-O6 165°; C4-C5-O7-C8 178°; C5-O7-C8-C9 74°; O7 on C8 axial; C9 on C8 equatorial; C11 on C16 equatorial; hydrogen bond N20-H···O6 2.28 Å", "energy_above_the_lowest_kcal_per_mol": 2.87}

## CN[C@@H]1O[C@@H](B(O)O)[C@@H](Cc2cnno2)C(F)(F)S1

{"conformer": "1", "shape": "C1-N2-C3-O4 -74°; O4-C5-B6-O7 -10°; C5-B6-O7-H26 4°; C5-B6-O8-H27 179°; C5-C9-C10-C11 -70°; N2 on C3 axial; B6 on C5 equatorial; C10 on C9 axial; F17 on C16 equatorial; F18 on C16 axial; hydrogen bond O7-H···O4 2.17 Å", "energy_above_the_lowest_kcal_per_mol": 0.00}
{"conformer": "2", "shape": "C1-N2-C3-O4 48°; O4-C5-B6-O7 1°; C5-B6-O7-H26 -177°; C5-B6-O8-H27 178°; C5-C9-C10-C11 -148°; N2 on C3 equatorial; B6 on C5 axial; C10 on C9 equatorial; F17 on C16 equatorial; F18 on C16 axial", "energy_above_the_lowest_kcal_per_mol": 9.51}
{"conformer": "3", "shape": "C1-N2-C3-O4 -173°; O4-C5-B6-O7 -178°; C5-B6-O7-H26 175°; C5-B6-O8-H27 -175°; C5-C9-C10-C11 -67°; N2 on C3 equatorial; B6 on C5 axial; C10 on C9 equatorial; F17 on C16 axial; F18 on C16 equatorial", "energy_above_the_lowest_kcal_per_mol": 9.60}
{"conformer": "4", "shape": "C1-N2-C3-O4 61°; O4-C5-B6-O7 -1°; C5-B6-O7-H26 -176°; C5-B6-O8-H27 175°; C5-C9-C10-C11 -62°; N2 on C3 equatorial; B6 on C5 axial; C10 on C9 equatorial; F17 on C16 axial; F18 on C16 equatorial", "energy_above_the_lowest_kcal_per_mol": 10.68}
{"conformer": "5", "shape": "C1-N2-C3-O4 -160°; O4-C5-B6-O7 -4°; C5-B6-O7-H26 -175°; C5-B6-O8-H27 177°; C5-C9-C10-C11 -149°; N2 on C3 equatorial; B6 on C5 axial; C10 on C9 equatorial; F17 on C16 axial; F18 on C16 equatorial", "energy_above_the_lowest_kcal_per_mol": 12.34}

## CN[C@@H]1O[C@@H](B(O)O)[C@H](Cc2cnno2)C(F)(F)S1

{"conformer": "1", "shape": "C1-N2-C3-O4 64°; O4-C5-B6-O7 -17°; C5-B6-O7-H26 0°; C5-B6-O8-H27 174°; C5-C9-C10-C11 76°; N2 on C3 equatorial; B6 on C5 axial; C10 on C9 axial; F17 on C16 axial; F18 on C16 equatorial", "energy_above_the_lowest_kcal_per_mol": 0.00}
{"conformer": "2", "shape": "C1-N2-C3-O4 -69°; O4-C5-B6-O7 -3°; C5-B6-O7-H26 -177°; C5-B6-O8-H27 178°; C5-C9-C10-C11 65°; N2 on C3 equatorial; B6 on C5 axial; C10 on C9 axial; F17 on C16 equatorial; F18 on C16 axial", "energy_above_the_lowest_kcal_per_mol": 0.81}
{"conformer": "3", "shape": "C1-N2-C3-O4 -68°; O4-C5-B6-O7 -28°; C5-B6-O7-H26 2°; C5-B6-O8-H27 -15°; C5-C9-C10-C11 65°; N2 on C3 equatorial; B6 on C5 axial; C10 on C9 axial; F17 on C16 axial; F18 on C16 equatorial", "energy_above_the_lowest_kcal_per_mol": 1.17}
{"conformer": "4", "shape": "C1-N2-C3-O4 -69°; O4-C5-B6-O7 -178°; C5-B6-O7-H26 179°; C5-B6-O8-H27 -177°; C5-C9-C10-C11 172°; N2 on C3 equatorial; B6 on C5 axial; C10 on C9 axial; F17 on C16 equatorial; F18 on C16 axial", "energy_above_the_lowest_kcal_per_mol": 2.32}
{"conformer": "5", "shape": "C1-N2-C3-O4 -158°; O4-C5-B6-O7 -5°; C5-B6-O7-H26 -176°; C5-B6-O8-H27 177°; C5-C9-C10-C11 80°; N2 on C3 equatorial; B6 on C5 axial; C10 on C9 axial; F17 on C16 equatorial; F18 on C16 axial", "energy_above_the_lowest_kcal_per_mol": 4.99}

## CN[C@@H]1O[C@H](B(O)O)[C@@H](Cc2cnno2)C(F)(F)S1

{"conformer": "1", "shape": "C1-N2-C3-O4 -67°; O4-C5-B6-O7 -17°; C5-B6-O7-H26 4°; C5-B6-O8-H27 178°; C5-C9-C10-C11 -87°; N2 on C3 equatorial; B6 on C5 equatorial; C10 on C9 equatorial; F17 on C16 equatorial; F18 on C16 axial; hydrogen bond O7-H···O4 2.18 Å", "energy_above_the_lowest_kcal_per_mol": 0.00}
{"conformer": "2", "shape": "C1-N2-C3-O4 -67°; O4-C5-B6-O7 172°; C5-B6-O7-H26 -179°; C5-B6-O8-H27 1°; C5-C9-C10-C11 -167°; N2 on C3 equatorial; B6 on C5 equatorial; C10 on C9 equatorial; F17 on C16 equatorial; F18 on C16 axial; hydrogen bond O8-H···O4 2.07 Å", "energy_above_the_lowest_kcal_per_mol": 0.42}
{"conformer": "3", "shape": "C1-N2-C3-O4 67°; O4-C5-B6-O7 -20°; C5-B6-O7-H26 6°; C5-B6-O8-H27 -7°; C5-C9-C10-C11 61°; N2 on C3 equatorial; B6 on C5 equatorial; C10 on C9 equatorial; F17 on C16 axial; F18 on C16 equatorial; hydrogen bond O7-H···O4 2.14 Å", "energy_above_the_lowest_kcal_per_mol": 2.92}
{"conformer": "4", "shape": "C1-N2-C3-O4 -164°; O4-C5-B6-O7 -22°; C5-B6-O7-H26 3°; C5-B6-O8-H27 179°; C5-C9-C10-C11 -96°; N2 on C3 equatorial; B6 on C5 equatorial; C10 on C9 equatorial; F17 on C16 axial; F18 on C16 equatorial; hydrogen bond O7-H···O4 2.21 Å", "energy_above_the_lowest_kcal_per_mol": 4.01}
{"conformer": "5", "shape": "C1-N2-C3-O4 64°; O4-C5-B6-O7 105°; C5-B6-O7-H26 -177°; C5-B6-O8-H27 179°; C5-C9-C10-C11 -70°; N2 on C3 equatorial; B6 on C5 equatorial; C10 on C9 equatorial; F17 on C16 axial; F18 on C16 equatorial", "energy_above_the_lowest_kcal_per_mol": 6.21}

## CCC(C)(C)c1nc(Cl)co1

{"conformer": "1", "shape": "C1-C2-C3-C4 60°; C2-C3-C6-N7 123°", "energy_above_the_lowest_kcal_per_mol": 0.00}
{"conformer": "2", "shape": "C1-C2-C3-C4 -63°; C2-C3-C6-N7 77°", "energy_above_the_lowest_kcal_per_mol": 0.65}
{"conformer": "3", "shape": "C1-C2-C3-C4 -61°; C2-C3-C6-N7 112°", "energy_above_the_lowest_kcal_per_mol": 1.10}
{"conformer": "4", "shape": "C1-C2-C3-C4 62°; C2-C3-C6-N7 0°", "energy_above_the_lowest_kcal_per_mol": 1.27}